Reaction enthalpies from bond strengths, calculated (isolated molecules, 298.15 K, bond dissociation enthalpies in kJ/mol, machine-learned potential, ±2 kJ/mol):

CC(C)(N)CN + Br → CC(C)(Br)CN + N: ΔH -22.1 kJ/mol
  broken: C-N in CC(C)(N)CN 364.7, Br-H in Br 364.7
  formed: C-Br in CC(C)(Br)CN 302.9, N-H in N 448.6

[N-]=[N+]=NC(=O)CC(=O)OCCc1ccccc1 + F → Fc1ccccc1 + CCOC(=O)CC(=O)N=[N+]=[N-]: ΔH 52.7 kJ/mol
  broken: C-C in [N-]=[N+]=NC(=O)CC(=O)OCCc1ccccc1 443.0, F-H in F 570.3
  formed: C-F in Fc1ccccc1 529.5, C-H in CCOC(=O)CC(=O)N=[N+]=[N-] 431.1